**Vibrations of C=CCCOC(=O)/C=C\CCO, C9H14O3 (computed, gas phase, harmonic)**

Vibrational wavenumbers, cm⁻¹: 24, 42, 73, 92, 109, 129, 146, 186, 239, 272, 314, 366, 394, 424, 471, 494, 521, 541, 649, 701, 750, 826, 850, 863, 891, 900, 938, 958, 994, 1006, 1014, 1019, 1034, 1078, 1107, 1120, 1184, 1196, 1246, 1265, 1274, 1277, 1300, 1328, 1360, 1371, 1385, 1412, 1447, 1458, 1463, 1482, 1494, 1501, 1529, 1695, 1696, 1748, 3009, 3033, 3050, 3066, 3083, 3092, 3110, 3143, 3147, 3155, 3160, 3204, 3236, 3731
Zero-point energy: 579 kJ/mol
Entropy at 298.15 K (vibrations below 60 cm^-1 counted as 60): 475.2 J/(mol K)
Rotational constants (GHz): 1.595, 0.507, 0.475